Calculated positions (Å), relaxed molecules. Atoms in no particular order

atom x y z
O1 0.279 -2.228 -0.644
C2 0.915 -0.186 1.897
C3 2.101 -0.776 1.355
H4 -2.191 0.360 2.475
H5 2.986 -0.783 1.982
C6 1.049 -1.301 -0.638
O7 -0.710 1.105 -2.932
C8 0.948 -0.108 -1.558
H9 1.841 -0.079 -2.185
H10 -1.518 0.988 -0.966
H11 -2.480 0.121 -2.273
H12 0.961 0.801 -0.953
C13 -0.098 0.313 2.331
C14 -1.326 0.901 2.848
H15 -1.338 0.871 3.935
C16 -0.297 -0.152 -2.391
H17 -0.386 -0.986 -3.075
H18 -1.408 1.940 2.534
C19 -1.522 0.486 -1.927
N20 2.192 -1.285 0.188

Bonds of each atom but hydrogen, with their lengths:
O1: C6 1.205
C2: C3 1.431, C13 1.210
C3: C2 1.431, H5 1.085, N20 1.276
C6: O1 1.205, C8 1.510, N20 1.410
O7: C16 1.429, C19 1.433
C8: C6 1.510, H9 1.092, H12 1.092, C16 1.499
C13: C2 1.210, C14 1.456
C14: H4 1.086, C13 1.456, H15 1.087, H18 1.089
C16: O7 1.429, C8 1.499, H17 1.082, C19 1.457
C19: O7 1.433, H10 1.084, H11 1.082, C16 1.457
N20: C3 1.276, C6 1.410

Double bonds: O1=C6, C3=N20
Triple bond: C2#C13

C3=N20 Z: C2 and C6 on the same side

SMILES: CC#C/C=N\C(=O)C[C@H]1CO1

Atoms in the order of the SMILES: C14, C13, C2, C3, N20, C6, O1, C8, C16, C19, O7

---

atom x y z
C1 3.444 3.452 0.241
H2 -2.915 -3.583 2.132
C3 0.396 2.376 -1.398
H4 -2.148 -4.030 0.586
H5 4.175 2.775 -0.205
C6 1.172 -0.027 -0.262
C7 -2.098 -1.168 -0.262
C8 -1.767 -1.100 1.223
H9 3.249 3.145 1.270
H10 0.111 3.320 -1.838
H11 -2.680 -1.025 1.815
H12 -0.284 -2.098 -0.950
H13 1.480 -0.961 0.189
C14 -0.370 1.237 -1.575
S15 -0.791 -2.480 1.863
O16 2.253 3.488 -0.518
H17 -2.701 -0.289 -0.509
C18 1.959 1.111 -0.070
H19 -2.724 -2.040 -0.464
H20 -1.273 1.296 -2.170
H21 -1.201 -1.282 -2.208
C22 1.567 2.317 -0.639
H23 -1.165 -0.216 1.433
C24 -1.973 -3.820 1.639
C25 0.003 0.013 -1.010
H26 2.861 1.036 0.517
H27 -1.544 -4.703 2.105
H28 3.835 4.463 0.234
C29 -0.867 -1.204 -1.172

Bonds of each atom but hydrogen, with their lengths:
C1: H5 1.092, H9 1.091, O16 1.413, H28 1.084
C3: H10 1.080, C14 1.384, C22 1.397
C6: H13 1.082, C18 1.397, C25 1.388
C7: C8 1.523, H17 1.094, H19 1.092, C29 1.531
C8: C7 1.523, H11 1.091, S15 1.807, H23 1.090
C14: C3 1.384, H20 1.083, C25 1.399
S15: C8 1.807, C24 1.801
O16: C1 1.413, C22 1.363
C18: C6 1.397, C22 1.390, H26 1.079
C22: C3 1.397, O16 1.363, C18 1.390
C24: H2 1.089, H4 1.088, S15 1.801, H27 1.087
C25: C6 1.388, C14 1.399, C29 1.505
C29: C7 1.531, H12 1.090, H21 1.091, C25 1.505

Aromatic bonds: C3:C14, C3:C22, C6:C18, C6:C25, C14:C25, C18:C22

SMILES: COc1ccc(CCCSC)cc1

Atoms in the order of the SMILES: C1, O16, C22, C18, C6, C25, C29, C7, C8, S15, C24, C14, C3

---

atom x y z
O1 -0.799 0.905 0.350
N2 3.880 -1.051 -0.779
H3 -2.359 1.197 1.671
C4 1.028 2.159 -0.335
H5 -4.934 -1.180 -1.394
H6 2.600 -1.837 -2.182
H7 0.453 2.293 -1.252
C8 -2.511 -2.015 0.667
H9 -1.829 -2.614 1.246
C10 2.753 -1.014 -1.495
C11 0.076 1.809 0.781
H12 -3.821 -3.482 -0.435
C13 3.201 1.018 0.240
C14 -3.546 -2.468 -0.210
H15 1.529 3.088 -0.081
C16 1.808 0.000 -1.399
C17 2.031 1.048 -0.513
O18 -3.531 -0.234 -0.207
H19 -1.194 -0.048 2.143
H20 3.419 1.802 0.951
C21 -2.546 -0.660 0.631
H22 5.000 -0.082 0.645
S23 0.163 2.412 2.292
C24 -1.743 0.376 1.305
C25 4.084 -0.042 0.071
C26 -4.124 -1.348 -0.709
H27 0.911 -0.032 -2.003

Bonds of each atom but hydrogen, with their lengths:
O1: C11 1.330, C24 1.443
N2: C10 1.336, C25 1.335
C4: H7 1.091, C11 1.508, H15 1.086, C17 1.507
C8: H9 1.077, C14 1.430, C21 1.356
C10: N2 1.336, H6 1.083, C16 1.389
C11: O1 1.330, C4 1.508, S23 1.629
C13: C17 1.392, H20 1.081, C25 1.390
C14: C8 1.430, H12 1.074, C26 1.356
C16: C10 1.389, C17 1.390, H27 1.082
C17: C4 1.507, C13 1.392, C16 1.390
O18: C21 1.362, C26 1.358
C21: C8 1.356, O18 1.362, C24 1.474
S23: C11 1.629
C24: O1 1.443, H3 1.090, H19 1.088, C21 1.474
C25: N2 1.335, C13 1.390, H22 1.082
C26: H5 1.074, C14 1.356, O18 1.358

Double bond: C11=S23
Aromatic bonds: N2:C10, N2:C25, C8:C14, C8:C21, C10:C16, C13:C17, C13:C25, C14:C26, C16:C17, O18:C21, O18:C26

SMILES: S=C(Cc1ccncc1)OCc1ccco1

Atoms in the order of the SMILES: S23, C11, C4, C17, C16, C10, N2, C25, C13, O1, C24, C21, C8, C14, C26, O18